Computed conformers (gas phase, atoms numbered as in the SMILES, hydrogens last, ±0.4 kJ/mol)

**NC(=O)C(=O)c1cc(Cl)c2onnc2n1**

conformer  shape                                                  relative energy (kJ/mol)
1          H16-N1-C2-O3 4°; N1-C2-C4-O5 6°; C2-C4-C6-C7 28°       0.0
2          H16-N1-C2-O3 165°; N1-C2-C4-O5 34°; C2-C4-C6-C7 -150°  1.5

**NC(=O)C(=O)c1cnncn1**

conformer  shape                                                relative energy (kJ/mol)
1          H12-N1-C2-O3 2°; N1-C2-C4-O5 3°; C2-C4-C6-C7 33°     0.0
2          H12-N1-C2-O3 7°; N1-C2-C4-O5 28°; C2-C4-C6-C7 -142°  2.0

**NC(=O)[C@@](B(O)O)(c1nnsn1)C(F)(F)F**

conformer  shape                                                                                                                                                     relative energy (kJ/mol)
1          H17-N1-C2-O3 -4°; N1-C2-C4-B5 126°; C2-C4-B5-O6 -145°; C4-B5-O6-H19 -178°; C4-B5-O7-H20 -3°; hydrogen bond O7-H···O3 1.85 Å                               0.0
2          H17-N1-C2-O3 162°; N1-C2-C4-B5 89°; C2-C4-B5-O6 -52°; C4-B5-O6-H19 179°; C4-B5-O7-H20 -2°; hydrogen bond O7-H···N9 1.85 Å                                 2.9
3          H17-N1-C2-O3 -174°; N1-C2-C4-B5 176°; C2-C4-B5-O6 -8°; C4-B5-O6-H19 6°; C4-B5-O7-H20 -1°; hydrogen bond O6-H···O3 1.75 Å; hydrogen bond O7-H···N9 2.14 Å  7.7
4          H17-N1-C2-O3 -5°; N1-C2-C4-B5 129°; C2-C4-B5-O6 30°; C4-B5-O6-H19 -3°; C4-B5-O7-H20 -5°; hydrogen bond O6-H···O3 1.81 Å                                   8.1
5          H17-N1-C2-O3 -179°; N1-C2-C4-B5 77°; C2-C4-B5-O6 9°; C4-B5-O6-H19 175°; C4-B5-O7-H20 -177°                                                                27.7

**NC(=O)[C@@](Br)(c1nnsc1C(F)(F)F)N1COCc2nncnc21**

conformer  shape                                                                                                                           relative energy (kJ/mol)
1          H25-N1-C2-O3 4°; N1-C2-C4-Br5 -84°; C2-C4-C6-N7 -25°; S9-C10-C11-F12 -134°; C2-C4-N15-C16 87°; hydrogen bond N1-H···N7 1.96 Å   0.0
2          H25-N1-C2-O3 167°; N1-C2-C4-Br5 -84°; C2-C4-C6-N7 -22°; S9-C10-C11-F12 104°; C2-C4-N15-C16 85°; hydrogen bond N1-H···N7 1.96 Å  8.2
3          H25-N1-C2-O3 -6°; N1-C2-C4-Br5 -55°; C2-C4-C6-N7 -92°; S9-C10-C11-F12 17°; C2-C4-N15-C16 35°                                    11.5

**NC(=O)[C@@H](C(=O)O)N(CCl)[C@@H]1CC[C@@H]([N+](=O)[O-])S1**

conformer  shape                                                                                                                                                    relative energy (kJ/mol)
1          H19-N1-C2-O3 0°; N1-C2-C4-C5 -141°; C2-C4-C5-O6 145°; C4-C5-O7-H22 13°; C2-C4-N8-C9 -79°; hydrogen bond O7-H···O3 1.69 Å                                 0.0
2          H19-N1-C2-O3 177°; N1-C2-C4-C5 -155°; C2-C4-C5-O6 156°; C4-C5-O7-H22 11°; C2-C4-N8-C9 143°; hydrogen bond O7-H···O3 1.65 Å                               4.8
3          H19-N1-C2-O3 3°; N1-C2-C4-C5 23°; C2-C4-C5-O6 -24°; C4-C5-O7-H22 -3°; C2-C4-N8-C9 86°; hydrogen bond N1-H···O6 1.94 Å; hydrogen bond O7-H···N8 2.04 Å    15.8
4          H19-N1-C2-O3 -174°; N1-C2-C4-C5 -13°; C2-C4-C5-O6 9°; C4-C5-O7-H22 -177°; C2-C4-N8-C9 -65°; hydrogen bond N1-H···O6 1.93 Å                               16.2
5          H19-N1-C2-O3 171°; N1-C2-C4-C5 30°; C2-C4-C5-O6 -29°; C4-C5-O7-H22 -5°; C2-C4-N8-C9 83°; hydrogen bond N1-H···O6 1.94 Å; hydrogen bond O7-H···N8 1.96 Å  17.5

**NC(=O)[C@@H](C(=O)O)N(CCl)[C@@H]1CC[C@H]([N+](=O)[O-])S1**

conformer  shape                                                                                                                                                       relative energy (kJ/mol)
1          H19-N1-C2-O3 1°; N1-C2-C4-C5 -140°; C2-C4-C5-O6 144°; C4-C5-O7-H22 12°; C2-C4-N8-C9 -78°; hydrogen bond O7-H···O3 1.69 Å                                    0.0
2          H19-N1-C2-O3 177°; N1-C2-C4-C5 -178°; C2-C4-C5-O6 98°; C4-C5-O7-H22 175°; C2-C4-N8-C9 119°                                                                  13.8
3          H19-N1-C2-O3 -176°; N1-C2-C4-C5 -165°; C2-C4-C5-O6 164°; C4-C5-O7-H22 7°; C2-C4-N8-C9 138°; hydrogen bond O7-H···O3 1.63 Å                                  14.3
4          H19-N1-C2-O3 -4°; N1-C2-C4-C5 -165°; C2-C4-C5-O6 87°; C4-C5-O7-H22 176°; C2-C4-N8-C9 146°                                                                   14.4
5          H19-N1-C2-O3 -3°; N1-C2-C4-C5 -153°; C2-C4-C5-O6 152°; C4-C5-O7-H22 13°; C2-C4-N8-C9 -76°; hydrogen bond N1-H···O17 2.15 Å; hydrogen bond O7-H···O3 1.65 Å  15.1